**Conformers (calculated, isolated molecules, atoms numbered as in the SMILES, hydrogens last, ±0.4 kJ/mol)**

N#Cc1cccc(COc2ccccc2)c1:

conformer: shape | energy above the lowest (kJ/mol)
1: C6-C7-C8-O9 -25°; C7-C8-O9-C10 -73°; C8-O9-C10-C11 1° | 0.00
2: C6-C7-C8-O9 -18°; C7-C8-O9-C10 -74°; C8-O9-C10-C11 1° | 0.05
3: C6-C7-C8-O9 157°; C7-C8-O9-C10 -73°; C8-O9-C10-C11 -179° | 0.69
4: C6-C7-C8-O9 -54°; C7-C8-O9-C10 177°; C8-O9-C10-C11 1° | 2.60
5: C6-C7-C8-O9 -129°; C7-C8-O9-C10 -178°; C8-O9-C10-C11 -180° | 2.95

N#Cc1cccc(Cc2ccc(F)cc2)c1:

1: C6-C7-C8-C9 -56°; C7-C8-C9-C10 -57° | 0.00
2: C6-C7-C8-C9 31°; C7-C8-C9-C10 72° | 0.35
3: C6-C7-C8-C9 -110°; C7-C8-C9-C10 -109° | 1.03
4: C6-C7-C8-C9 90°; C7-C8-C9-C10 178° | 2.12

NC(=O)Cc1cccc(-c2cccs2)c1:

1: H16-N1-C2-O3 -175°; N1-C2-C4-C5 -9°; C2-C4-C5-C6 93°; C8-C9-C10-C11 152° | 0.00
2: H16-N1-C2-O3 -179°; N1-C2-C4-C5 2°; C2-C4-C5-C6 87°; C8-C9-C10-C11 24° | 0.05
3: H16-N1-C2-O3 -176°; N1-C2-C4-C5 -13°; C2-C4-C5-C6 -86°; C8-C9-C10-C11 27° | 0.09
4: H16-N1-C2-O3 -171°; N1-C2-C4-C5 -21°; C2-C4-C5-C6 -81°; C8-C9-C10-C11 158° | 0.31
5: H16-N1-C2-O3 -12°; N1-C2-C4-C5 -78°; C2-C4-C5-C6 121°; C8-C9-C10-C11 -154° | 3.06

NC(=O)Cc1cccc(N)c1:

1: H12-N1-C2-O3 -172°; N1-C2-C4-C5 -20°; C2-C4-C5-C6 92°; C8-C9-N10-H19 157° | 0.00
2: H12-N1-C2-O3 -3°; N1-C2-C4-C5 -5°; C2-C4-C5-C6 -91°; C8-C9-N10-H19 -27° | 0.08
3: H12-N1-C2-O3 -174°; N1-C2-C4-C5 -21°; C2-C4-C5-C6 90°; C8-C9-N10-H19 -26° | 0.37
4: H12-N1-C2-O3 -175°; N1-C2-C4-C5 -17°; C2-C4-C5-C6 91°; C8-C9-N10-H19 -157° | 0.37

NC(=O)c1cccc(CC(F)(F)F)c1:

1: H15-N1-C2-O3 -10°; N1-C2-C4-C5 -159°; C7-C8-C9-C10 96°; C8-C9-C10-F11 61° | 0.00
2: H15-N1-C2-O3 -159°; N1-C2-C4-C5 21°; C7-C8-C9-C10 -80°; C8-C9-C10-F11 -59° | 0.46
3: H15-N1-C2-O3 9°; N1-C2-C4-C5 -16°; C7-C8-C9-C10 -83°; C8-C9-C10-F11 -179° | 1.52

NCc1cccc([C@H]2CO2)c1:

1: H12-N1-C2-C3 58°; N1-C2-C3-C4 91°; C6-C7-C8-C9 130° | 0.00
2: H12-N1-C2-C3 58°; N1-C2-C3-C4 -86°; C6-C7-C8-C9 -48° | 0.67
3: H12-N1-C2-C3 55°; N1-C2-C3-C4 -102°; C6-C7-C8-C9 127° | 0.84
4: H12-N1-C2-C3 57°; N1-C2-C3-C4 77°; C6-C7-C8-C9 -51° | 1.06